Computed proton affinities of N#Cc1ccccc1O (isolated molecules, 298.15 K, ±2 kJ/mol):

ion formed,atom,proton affinity (kJ/mol)
[NH+]#Cc1ccccc1O,N,821
N#Cc1ccccc1[OH2+],O,706